# Computed conformers (isolated molecules, atoms numbered as in the SMILES, hydrogens last, ±0.4 kJ/mol)

## OB(O)c1cccnc1S

conformer	shape	relative energy (kJ/mol)
1	H11-O1-B2-O3 -1°; O1-B2-O3-H12 177°; O1-B2-C4-C5 -18°; N8-C9-S10-H16 -17°	0.0
2	H11-O1-B2-O3 175°; O1-B2-O3-H12 179°; O1-B2-C4-C5 -33°; N8-C9-S10-H16 -11°	14.7
3	H11-O1-B2-O3 -180°; O1-B2-O3-H12 0°; O1-B2-C4-C5 1°; N8-C9-S10-H16 180°	15.8

## CCOC[Si](C)(C)C1CNCNC1

conformer	shape	relative energy (kJ/mol)
1	C1-C2-O3-C4 -180°; C2-O3-C4-Si5 179°; O3-C4-Si5-C6 174°; C4-Si5-C8-C9 52°; Si5 on C8 equatorial	0.0
2	C1-C2-O3-C4 180°; C2-O3-C4-Si5 180°; O3-C4-Si5-C6 58°; C4-Si5-C8-C9 59°; Si5 on C8 equatorial	2.7
3	C1-C2-O3-C4 -72°; C2-O3-C4-Si5 -177°; O3-C4-Si5-C6 176°; C4-Si5-C8-C9 -79°; Si5 on C8 equatorial	5.2
4	C1-C2-O3-C4 176°; C2-O3-C4-Si5 -98°; O3-C4-Si5-C6 175°; C4-Si5-C8-C9 -70°; Si5 on C8 axial; hydrogen bond N12-H···O3 2.05 Å	6.2
5	C1-C2-O3-C4 73°; C2-O3-C4-Si5 177°; O3-C4-Si5-C6 -180°; C4-Si5-C8-C9 -164°; Si5 on C8 equatorial	6.7

## c1cnc2c(n1)C[C@@H]1CCCC[C@@H]1N2

conformer	shape	relative energy (kJ/mol)
1	C7 on C8 axial; N14 on C13 equatorial	0.0
2	differs in other angles	20.2
3	differs in other angles	22.6
4	differs in other angles	25.1

## c1cnc2c(n1)C[C@@H]1CCCC[C@H]1N2

conformer	shape	relative energy (kJ/mol)
1	C7 on C8 equatorial; N14 on C13 equatorial	0.0
2	differs in other angles	29.4
3	differs in other angles	29.8

## C#C[C@@]1(Cl)[C@@H](C=C)CSC[C@@]1(CC(F)(F)F)C(=O)O

conformer	shape	relative energy (kJ/mol)
1	C3-C5-C6-C7 -126°; C10-C11-C12-C13 55°; C11-C12-C13-F14 46°; C10-C11-C17-O18 15°; C11-C17-O19-H31 180°; C2 on C3 axial; Cl4 on C3 equatorial; C6 on C5 equatorial; C12 on C11 axial; C17 on C11 equatorial	0.0
2	C3-C5-C6-C7 116°; C10-C11-C12-C13 54°; C11-C12-C13-F14 -76°; C10-C11-C17-O18 15°; C11-C17-O19-H31 179°; C2 on C3 axial; Cl4 on C3 equatorial; C6 on C5 equatorial; C12 on C11 axial; C17 on C11 equatorial	5.0
3	C3-C5-C6-C7 -99°; C10-C11-C12-C13 55°; C11-C12-C13-F14 49°; C10-C11-C17-O18 -177°; C11-C17-O19-H31 -175°; C2 on C3 equatorial; Cl4 on C3 axial; C6 on C5 axial; C12 on C11 equatorial; C17 on C11 axial	15.9
4	C3-C5-C6-C7 116°; C10-C11-C12-C13 171°; C11-C12-C13-F14 -156°; C10-C11-C17-O18 109°; C11-C17-O19-H31 179°; C2 on C3 axial; Cl4 on C3 equatorial; C6 on C5 equatorial; C12 on C11 axial; C17 on C11 equatorial	25.6
5	C3-C5-C6-C7 141°; C10-C11-C12-C13 176°; C11-C12-C13-F14 -42°; C10-C11-C17-O18 128°; C11-C17-O19-H31 -179°; C2 on C3 equatorial; Cl4 on C3 axial; C6 on C5 axial; C12 on C11 equatorial; C17 on C11 axial	27.1

## C#C[C@@]1(Cl)[C@@H](C=C)CSC[C@]1(CC(F)(F)F)C(=O)O

conformer	shape	relative energy (kJ/mol)
1	C3-C5-C6-C7 -126°; C10-C11-C12-C13 -73°; C11-C12-C13-F14 -70°; C10-C11-C17-O18 -135°; C11-C17-O19-H31 179°; C2 on C3 axial; Cl4 on C3 equatorial; C6 on C5 equatorial; C12 on C11 equatorial; C17 on C11 axial	0.0
2	C3-C5-C6-C7 115°; C10-C11-C12-C13 -74°; C11-C12-C13-F14 173°; C10-C11-C17-O18 39°; C11-C17-O19-H31 -179°; C2 on C3 axial; Cl4 on C3 equatorial; C6 on C5 equatorial; C12 on C11 equatorial; C17 on C11 axial	11.7
3	C3-C5-C6-C7 13°; C10-C11-C12-C13 -74°; C11-C12-C13-F14 172°; C10-C11-C17-O18 -136°; C11-C17-O19-H31 178°; C2 on C3 axial; Cl4 on C3 equatorial; C6 on C5 equatorial; C12 on C11 equatorial; C17 on C11 axial	13.3
4	C3-C5-C6-C7 119°; C10-C11-C12-C13 -173°; C11-C12-C13-F14 156°; C10-C11-C17-O18 61°; C11-C17-O19-H31 179°; C2 on C3 axial; Cl4 on C3 equatorial; C6 on C5 equatorial; C12 on C11 equatorial; C17 on C11 axial	14.5
5	C3-C5-C6-C7 14°; C10-C11-C12-C13 -46°; C11-C12-C13-F14 -40°; C10-C11-C17-O18 -50°; C11-C17-O19-H31 179°; C2 on C3 axial; Cl4 on C3 equatorial; C6 on C5 equatorial; C12 on C11 equatorial; C17 on C11 axial	18.6